A relaxed molecule: computed positions (Å); atoms in no particular order

atom,x (Å),y (Å),z (Å)
H1,-0.257,-1.127,-3.753
O2,-2.402,-2.401,0.044
H3,0.561,-2.034,-0.243
C4,-1.522,-1.642,0.354
C5,1.363,1.840,0.611
C6,-0.042,-0.275,0.980
C7,0.534,2.088,1.840
H8,-1.911,-0.625,2.227
C9,0.014,1.198,0.742
C10,0.172,-1.370,-2.790
C11,-0.166,-1.222,-0.254
H12,1.473,2.641,-0.102
H13,-0.783,1.601,0.132
O14,1.037,-0.368,-2.242
H15,2.226,1.197,0.704
H16,0.081,3.059,1.960
N17,-1.346,-0.796,1.411
H18,-0.942,0.193,-1.749
H19,0.845,1.611,2.758
H20,0.517,-2.389,-2.665
H21,0.771,-0.569,1.648
C22,-0.224,-0.607,-1.611

Bonds of each atom but hydrogen, with their lengths:
O2: C4 1.203
C4: O2 1.203, C11 1.544, N17 1.365
C5: C7 1.503, C9 1.500, H12 1.078, H15 1.080
C6: C9 1.493, C11 1.560, N17 1.469, H21 1.093
C7: C5 1.503, C9 1.506, H16 1.078, H19 1.080
C9: C5 1.500, C6 1.493, C7 1.506, H13 1.082
C10: H1 1.082, O14 1.433, H20 1.083, C22 1.459
C11: H3 1.090, C4 1.544, C6 1.560, C22 1.491
O14: C10 1.433, C22 1.430
N17: C4 1.365, C6 1.469, H8 1.007
C22: C10 1.459, C11 1.491, O14 1.430, H18 1.084

Double bond: O2=C4

SMILES: O=C1N[C@H](C2CC2)[C@@H]1[C@@H]1CO1

Atoms in the order of the SMILES: O2, C4, N17, C6, C9, C5, C7, C11, C22, C10, O14